**Calculated bond dissociation enthalpies of CC(C)n1nnnc1S (gas phase, 298.15 K, machine-learned potential, ±0.5 kcal/mol)**

bond: radicals formed; bond dissociation enthalpy (kcal/mol)
- C-H: [CH2]C(C)n1nnnc1S + [H] (hydrogen atom); 102.7
- C-H: C[C](C)n1nnnc1S + [H] (hydrogen atom); 95.8
- C-S: CC(C)n1[c]nnn1 + [SH] (sulfanyl radical); 95.7
- C-N: C[CH]C (isopropyl radical) + SC1=NN=N[N]1; 89.6
- C-C: [CH3] (methyl radical) + C[CH]n1nnnc1S; 85.1
- S-H: CC(C)n1nnnc1[S] + [H] (hydrogen atom); 82.3